## Vibrations, computed (isolated molecules, harmonic)

### NC[C@H]1CCCN[C@@H]2CNN(CC(=O)c3ccccn3)[C@H]12, C15H23N5O

Vibrational wavenumbers, cm⁻¹: 22, 28, 31, 88, 92, 104, 145, 152, 165, 184, 217, 245, 274, 285, 304, 313, 325, 355, 368, 394, 398, 422, 441, 461, 485, 491, 528, 545, 575, 612, 624, 639, 725, 752, 782, 785, 809, 837, 849, 853, 880, 899, 920, 925, 934, 951, 979, 988, 994, 1006, 1012, 1022, 1034, 1056, 1064, 1072, 1078, 1097, 1109, 1112, 1120, 1126, 1146, 1164, 1171, 1197, 1203, 1224, 1237, 1257, 1260, 1271, 1292, 1296, 1306, 1306, 1320, 1322, 1335, 1348, 1354, 1378, 1384, 1389, 1395, 1401, 1405, 1421, 1423, 1428, 1472, 1481, 1489, 1493, 1496, 1501, 1502, 1507, 1515, 1618, 1633, 1677, 1743, 2950, 2953, 3001, 3003, 3008, 3024, 3043, 3053, 3057, 3058, 3069, 3071, 3077, 3118, 3123, 3179, 3195, 3212, 3220, 3397, 3486, 3534, 3573
Zero-point energy: 1006.3 kJ/mol
Entropy at 298.15 K (vibrations below 60 cm^-1 counted as 60): 576.5 J/(mol K)
Rotational constants (GHz): 0.586, 0.168, 0.159

### NC[C@H]1CCCN[C@@H]2CNN(CC(=O)c3ccccn3)[C@@H]12, C15H23N5O

Vibrational wavenumbers, cm⁻¹: 22, 30, 46, 63, 98, 114, 129, 147, 152, 164, 184, 226, 241, 262, 297, 310, 351, 356, 390, 393, 405, 411, 435, 452, 495, 501, 544, 548, 614, 634, 668, 710, 718, 754, 759, 767, 772, 821, 838, 854, 868, 891, 912, 919, 951, 958, 969, 988, 1011, 1014, 1018, 1019, 1034, 1053, 1060, 1063, 1078, 1085, 1090, 1111, 1121, 1129, 1140, 1163, 1163, 1185, 1196, 1223, 1247, 1250, 1268, 1281, 1289, 1297, 1310, 1318, 1323, 1328, 1328, 1352, 1359, 1369, 1375, 1383, 1390, 1402, 1410, 1418, 1439, 1464, 1471, 1483, 1486, 1487, 1493, 1502, 1503, 1512, 1528, 1619, 1633, 1660, 1750, 2906, 2995, 3002, 3004, 3017, 3019, 3029, 3038, 3058, 3070, 3070, 3080, 3086, 3124, 3129, 3178, 3193, 3210, 3217, 3304, 3487, 3533, 3580
Zero-point energy: 1005.7 kJ/mol
Entropy at 298.15 K (vibrations below 60 cm^-1 counted as 60): 581.2 J/(mol K)
Rotational constants (GHz): 0.564, 0.215, 0.184